Acidities, calculated (isolated molecules, 298.15 K, ±0.02 eV):

CC(=O)Oc1ccncc1N

ion formed,atom,deprotonation enthalpy (eV)
CC(=O)Oc1ccncc1[NH-],N,15.352
[CH2-]C(=O)Oc1ccncc1N,C,15.389

CC1(O)SCCCC1N

ion formed,atom,deprotonation enthalpy (eV)
CC1([O-])SCCCC1N,O,15.396
CC1(O)SCCCC1[NH-],N,16.304